## Isomers (calculated, gas phase, 298.15 K, from a machine-learned potential, ±0.2 kcal/mol)

### C7H13NO3

isomer: enthalpy above the lowest of these (kcal/mol)
CC(=O)CC/C(CCO)=N/O: 0.0
CC(=O)CC/C(CCO)=N\O: 2.5

### C13H20O3

COC(=O)[C@H]1C[C@@H]2OC[C@H]3CCCC[C@]32C1: 0.0
COC(=O)[C@H]1C[C@H]2OC[C@@H]3CCCC[C@@]32C1: 1.8
COC(=O)[C@H]1C[C@H]2OC[C@H]3CCCC[C@@]32C1: 1.8
COC(=O)[C@H]1C[C@H]2OC[C@H]3CCCC[C@]32C1: 13.2